Vibrations (calculated, gas phase, harmonic):

**CC(=O)[C@H]1CC[C@H]1S(C)(=O)=O, C7H12O3S**

Vibrational wavenumbers, cm⁻¹: 69, 80, 124, 142, 166, 184, 207, 213, 266, 292, 336, 400, 426, 478, 505, 520, 623, 638, 699, 746, 781, 882, 920, 956, 968, 981, 988, 993, 1033, 1061, 1075, 1112, 1170, 1197, 1218, 1242, 1258, 1274, 1281, 1307, 1346, 1356, 1359, 1395, 1458, 1470, 1473, 1484, 1488, 1506, 1760, 3044, 3052, 3061, 3085, 3088, 3111, 3118, 3142, 3156, 3166, 3167, 3183
Zero-point energy: 492 kJ/mol
Entropy at 298.15 K (vibrations below 60 cm^-1 counted as 60): 441.7 J/(mol K)
Rotational constants (GHz): 1.439, 0.924, 0.717

**CC(=O)[C@H]1CC[C@@H]1S(C)(=O)=O, C7H12O3S**

Vibrational wavenumbers, cm⁻¹: 32, 45, 88, 100, 135, 158, 186, 190, 262, 280, 304, 344, 444, 502, 520, 536, 590, 614, 734, 778, 792, 887, 931, 956, 961, 970, 971, 995, 1037, 1068, 1103, 1114, 1178, 1198, 1217, 1231, 1253, 1268, 1271, 1308, 1357, 1364, 1383, 1407, 1453, 1459, 1472, 1484, 1488, 1508, 1764, 3044, 3062, 3065, 3069, 3088, 3109, 3114, 3136, 3161, 3165, 3171, 3181
Zero-point energy: 491 kJ/mol
Entropy at 298.15 K (vibrations below 60 cm^-1 counted as 60): 458.2 J/(mol K)
Rotational constants (GHz): 1.622, 0.711, 0.586

**CN[C@](O)([C@H](c1nc[nH]n1)N(C)C)N1COC[C@@H](C)C1, C12H24N6O2**

Vibrational wavenumbers, cm⁻¹: 24, 45, 53, 84, 106, 115, 139, 146, 161, 172, 196, 204, 216, 224, 231, 240, 249, 303, 305, 320, 332, 346, 356, 379, 407, 436, 460, 467, 507, 538, 557, 560, 609, 640, 680, 700, 724, 777, 835, 860, 873, 879, 892, 914, 946, 963, 980, 996, 999, 1009, 1048, 1059, 1080, 1082, 1100, 1104, 1113, 1127, 1133, 1145, 1165, 1174, 1189, 1192, 1197, 1199, 1227, 1232, 1249, 1276, 1284, 1317, 1321, 1324, 1330, 1341, 1342, 1366, 1385, 1397, 1412, 1420, 1422, 1427, 1441, 1462, 1466, 1471, 1489, 1492, 1493, 1495, 1503, 1506, 1508, 1508, 1516, 1520, 1532, 1535, 1545, 1558, 2905, 2954, 2963, 2986, 2996, 3027, 3034, 3046, 3053, 3065, 3068, 3094, 3102, 3105, 3107, 3109, 3119, 3137, 3145, 3164, 3273, 3541, 3675, 3688
Zero-point energy: 1009 kJ/mol
Entropy at 298.15 K (vibrations below 60 cm^-1 counted as 60): 600.9 J/(mol K)
Rotational constants (GHz): 0.622, 0.226, 0.212

**CC[C@H]1C[C@H]1C1CCC1, C9H16**

Vibrational wavenumbers, cm⁻¹: 46, 91, 125, 150, 184, 235, 283, 345, 372, 456, 521, 624, 751, 764, 790, 803, 854, 896, 915, 936, 946, 958, 978, 995, 1044, 1050, 1063, 1069, 1117, 1119, 1145, 1200, 1204, 1213, 1240, 1255, 1260, 1262, 1274, 1287, 1298, 1323, 1348, 1414, 1426, 1452, 1482, 1490, 1498, 1504, 1506, 1514, 1520, 3034, 3036, 3050, 3052, 3058, 3066, 3076, 3109, 3111, 3114, 3119, 3129, 3132, 3132, 3143, 3224
Zero-point energy: 605 kJ/mol
Entropy at 298.15 K (vibrations below 60 cm^-1 counted as 60): 402.0 J/(mol K)
Rotational constants (GHz): 2.580, 1.073, 0.834

**CC[C@H]1C[C@@H]1C1CCC1, C9H16**

Vibrational wavenumbers, cm⁻¹: 52, 92, 110, 125, 185, 239, 284, 344, 390, 442, 454, 623, 759, 768, 787, 814, 890, 911, 915, 932, 938, 958, 974, 999, 1041, 1052, 1066, 1077, 1110, 1123, 1136, 1201, 1212, 1220, 1226, 1253, 1255, 1259, 1272, 1286, 1295, 1319, 1346, 1404, 1414, 1458, 1482, 1490, 1493, 1504, 1509, 1513, 1521, 3025, 3034, 3034, 3050, 3055, 3061, 3066, 3107, 3110, 3114, 3115, 3124, 3130, 3134, 3136, 3224
Zero-point energy: 604 kJ/mol
Entropy at 298.15 K (vibrations below 60 cm^-1 counted as 60): 405.2 J/(mol K)
Rotational constants (GHz): 3.063, 0.895, 0.741

**COC(=O)c1ccc2ccccc2c1, C12H10O2**

Vibrational wavenumbers, cm⁻¹: 48, 72, 126, 144, 168, 184, 263, 296, 314, 373, 399, 480, 492, 496, 521, 603, 629, 643, 742, 777, 782, 794, 797, 843, 882, 898, 932, 964, 976, 996, 1000, 1010, 1039, 1128, 1151, 1162, 1170, 1186, 1216, 1225, 1260, 1288, 1327, 1384, 1395, 1423, 1472, 1479, 1496, 1506, 1509, 1552, 1622, 1644, 1678, 1776, 3066, 3148, 3176, 3178, 3180, 3182, 3195, 3204, 3207, 3214
Zero-point energy: 499 kJ/mol
Entropy at 298.15 K (vibrations below 60 cm^-1 counted as 60): 441.1 J/(mol K)
Rotational constants (GHz): 1.917, 0.382, 0.319